**Interaction energies, computed (isolated molecules, molecules kept rigid in the shapes that they have in contact, zero with the same shapes far apart, from a machine-learned potential, ±0.1 kcal/mol)**

**NCC(=O)C=O and c1ccncc1 (pyridine), C···N**

{"distance_angstrom": 2.26, "energy_kcal_per_mol": -5.1}
{"distance_angstrom": 2.46, "energy_kcal_per_mol": -8.0}
{"distance_angstrom": 2.66, "energy_kcal_per_mol": -8.7}
{"distance_angstrom": 2.86, "energy_kcal_per_mol": -8.3}
{"distance_angstrom": 3.06, "energy_kcal_per_mol": -7.4}
{"distance_angstrom": 3.36, "energy_kcal_per_mol": -6.0}
{"distance_angstrom": 3.66, "energy_kcal_per_mol": -4.6}
{"distance_angstrom": 4.16, "energy_kcal_per_mol": -3.0}
{"distance_angstrom": 4.66, "energy_kcal_per_mol": -2.0}
{"distance_angstrom": 5.66, "energy_kcal_per_mol": -0.9}
{"distance_angstrom": 6.66, "energy_kcal_per_mol": -0.4}
{"distance_angstrom": 8.66, "energy_kcal_per_mol": -0.2}

**NCC(=O)Cl and c1ccccc1 (benzene), Cl···C**

{"distance_angstrom": 3.26, "energy_kcal_per_mol": -3.4}
{"distance_angstrom": 3.46, "energy_kcal_per_mol": -5.3}
{"distance_angstrom": 3.66, "energy_kcal_per_mol": -5.7}
{"distance_angstrom": 3.86, "energy_kcal_per_mol": -5.4}
{"distance_angstrom": 4.06, "energy_kcal_per_mol": -4.9}
{"distance_angstrom": 4.36, "energy_kcal_per_mol": -3.9}
{"distance_angstrom": 4.66, "energy_kcal_per_mol": -3.0}
{"distance_angstrom": 5.16, "energy_kcal_per_mol": -2.0}
{"distance_angstrom": 5.66, "energy_kcal_per_mol": -1.3}
{"distance_angstrom": 6.66, "energy_kcal_per_mol": -0.6}
{"distance_angstrom": 7.66, "energy_kcal_per_mol": -0.3}
{"distance_angstrom": 9.66, "energy_kcal_per_mol": -0.1}

**C[S@@](=O)[C@@H]1CO1 and CC(=O)O (acetic acid), O···H**

{"distance_angstrom": 1.28, "energy_kcal_per_mol": -4.8}
{"distance_angstrom": 1.48, "energy_kcal_per_mol": -13.9}
{"distance_angstrom": 1.68, "energy_kcal_per_mol": -15.8}
{"distance_angstrom": 1.88, "energy_kcal_per_mol": -14.8}
{"distance_angstrom": 2.08, "energy_kcal_per_mol": -12.8}
{"distance_angstrom": 2.38, "energy_kcal_per_mol": -9.7}
{"distance_angstrom": 2.68, "energy_kcal_per_mol": -7.2}
{"distance_angstrom": 3.18, "energy_kcal_per_mol": -4.4}
{"distance_angstrom": 3.68, "energy_kcal_per_mol": -2.7}
{"distance_angstrom": 4.68, "energy_kcal_per_mol": -1.2}
{"distance_angstrom": 5.68, "energy_kcal_per_mol": -0.6}
{"distance_angstrom": 7.68, "energy_kcal_per_mol": -0.2}

**C/C(Br)=C/C#N and Br (hydrogen bromide), N···Br**

{"distance_angstrom": 3.09, "energy_kcal_per_mol": -2.4}
{"distance_angstrom": 3.29, "energy_kcal_per_mol": -4.4}
{"distance_angstrom": 3.49, "energy_kcal_per_mol": -4.9}
{"distance_angstrom": 3.69, "energy_kcal_per_mol": -4.6}
{"distance_angstrom": 3.89, "energy_kcal_per_mol": -4.1}
{"distance_angstrom": 4.19, "energy_kcal_per_mol": -3.2}
{"distance_angstrom": 4.49, "energy_kcal_per_mol": -2.5}
{"distance_angstrom": 4.99, "energy_kcal_per_mol": -1.6}
{"distance_angstrom": 5.49, "energy_kcal_per_mol": -1.1}
{"distance_angstrom": 6.49, "energy_kcal_per_mol": -0.5}
{"distance_angstrom": 7.49, "energy_kcal_per_mol": -0.3}
{"distance_angstrom": 9.49, "energy_kcal_per_mol": -0.2}

**OCCCP and CN(C)C (trimethylamine), H···N**

{"distance_angstrom": 1.48, "energy_kcal_per_mol": -3.1}
{"distance_angstrom": 1.68, "energy_kcal_per_mol": -8.3}
{"distance_angstrom": 1.88, "energy_kcal_per_mol": -9.5}
{"distance_angstrom": 2.08, "energy_kcal_per_mol": -8.9}
{"distance_angstrom": 2.28, "energy_kcal_per_mol": -7.7}
{"distance_angstrom": 2.58, "energy_kcal_per_mol": -5.8}
{"distance_angstrom": 2.88, "energy_kcal_per_mol": -4.2}
{"distance_angstrom": 3.38, "energy_kcal_per_mol": -2.5}
{"distance_angstrom": 3.88, "energy_kcal_per_mol": -1.6}
{"distance_angstrom": 4.88, "energy_kcal_per_mol": -0.7}
{"distance_angstrom": 5.88, "energy_kcal_per_mol": -0.3}
{"distance_angstrom": 7.88, "energy_kcal_per_mol": -0.1}

**C=COCO and CBr (bromomethane), H···Br**

{"distance_angstrom": 2.13, "energy_kcal_per_mol": -2.5}
{"distance_angstrom": 2.33, "energy_kcal_per_mol": -5.4}
{"distance_angstrom": 2.53, "energy_kcal_per_mol": -6.0}
{"distance_angstrom": 2.73, "energy_kcal_per_mol": -5.7}
{"distance_angstrom": 2.93, "energy_kcal_per_mol": -4.9}
{"distance_angstrom": 3.23, "energy_kcal_per_mol": -3.8}
{"distance_angstrom": 3.53, "energy_kcal_per_mol": -2.8}
{"distance_angstrom": 4.03, "energy_kcal_per_mol": -1.7}
{"distance_angstrom": 4.53, "energy_kcal_per_mol": -1.1}
{"distance_angstrom": 5.53, "energy_kcal_per_mol": -0.5}
{"distance_angstrom": 6.53, "energy_kcal_per_mol": -0.2}
{"distance_angstrom": 8.53, "energy_kcal_per_mol": -0.1}